# Computed heats of reaction (gas phase, 298.15 K, ±0.7 kcal/mol)

{"reaction": "CC(=O)NCC(C)C + CC=O (acetaldehyde) → CC(C)CNC(=O)CC=O + C (methane)", "type": "reverse of the exchange of groups with methane", "reaction_enthalpy_kcal_per_mol": -2.5, "gibbs_energy_of_reaction_kcal_per_mol": 0.6, "log10_k": -0.5}
{"reaction": "COC(O)CC(=O)NCC(C)C → CC(C)CNC(=O)CC=O + CO (methanol)", "type": "reverse of the addition of methanol to the carbonyl group", "reaction_enthalpy_kcal_per_mol": 15.4, "gibbs_energy_of_reaction_kcal_per_mol": 1.3, "log10_k": -1.0}
{"reaction": "CC(C)CNC(=O)CC(O)O → CC(C)CNC(=O)CC=O + O (water)", "type": "reverse of the hydration of the carbonyl group", "reaction_enthalpy_kcal_per_mol": 10.8, "gibbs_energy_of_reaction_kcal_per_mol": -1.5, "log10_k": 1.1}
{"reaction": "CC(C)CNC(=O)CCO → CC(C)CNC(=O)CC=O + [H][H] (hydrogen)", "type": "reverse of the hydrogenation of the C=O bond", "reaction_enthalpy_kcal_per_mol": 19.4, "gibbs_energy_of_reaction_kcal_per_mol": 10.4, "log10_k": -7.6}
{"reaction": "CC(CCl)CNC(=O)CC=O + Cl (hydrogen chloride) → CC(C)CNC(=O)CC=O + ClCl (chlorine)", "type": "reverse of the chlorination of a saturated carbon", "reaction_enthalpy_kcal_per_mol": 29.3, "gibbs_energy_of_reaction_kcal_per_mol": 28.4, "log10_k": -20.8}
{"reaction": "CC (ethane) + CCCNC(=O)CC=O → CC(C)CNC(=O)CC=O + C (methane)", "type": "reverse of the exchange of groups with methane", "reaction_enthalpy_kcal_per_mol": -4.8, "gibbs_energy_of_reaction_kcal_per_mol": -3.5, "log10_k": 2.6}
{"reaction": "CN=CCC(=O)NCC(C)C + O (water) → CC(C)CNC(=O)CC=O + CN (methylamine)", "type": "reverse of the imine formation with methylamine", "reaction_enthalpy_kcal_per_mol": 4.4, "gibbs_energy_of_reaction_kcal_per_mol": 3.1, "log10_k": -2.3}
{"reaction": "CC(C)CN + O=CCC(=O)O → CC(C)CNC(=O)CC=O + O (water)", "type": "reverse of the hydrolysis of the C(=O)-N bond", "reaction_enthalpy_kcal_per_mol": -9.8, "gibbs_energy_of_reaction_kcal_per_mol": -7.8, "log10_k": 5.7}
{"reaction": "CC(C)(C)CC(Cl)O[N+](=O)[O-] + Cl (hydrogen chloride) → CC(C)(C)CCO[N+](=O)[O-] + ClCl (chlorine)", "type": "reverse of the chlorination of a saturated carbon", "reaction_enthalpy_kcal_per_mol": 29.2, "gibbs_energy_of_reaction_kcal_per_mol": 28.3, "log10_k": -20.7}
{"reaction": "CC(C)C (isobutane) + CCCO[N+](=O)[O-] → CC(C)(C)CCO[N+](=O)[O-] + C (methane)", "type": "reverse of the exchange of groups with methane", "reaction_enthalpy_kcal_per_mol": -4.0, "gibbs_energy_of_reaction_kcal_per_mol": -2.0, "log10_k": 1.5}
{"reaction": "CC(C)(CCl)CCO[N+](=O)[O-] + Cl (hydrogen chloride) → CC(C)(C)CCO[N+](=O)[O-] + ClCl (chlorine)", "type": "reverse of the chlorination of a saturated carbon", "reaction_enthalpy_kcal_per_mol": 29.0, "gibbs_energy_of_reaction_kcal_per_mol": 27.5, "log10_k": -20.2}
{"reaction": "CC(C)(C)CCO + O[N+](=O)[O-] (nitric acid) → CC(C)(C)CCO[N+](=O)[O-] + O (water)", "type": "reverse of the hydrolysis of the nitrate", "reaction_enthalpy_kcal_per_mol": -7.1, "gibbs_energy_of_reaction_kcal_per_mol": -5.4, "log10_k": 4.0}
{"reaction": "CCC(C)(C)C + CO[N+](=O)[O-] (methyl nitrate) → CC(C)(C)CCO[N+](=O)[O-] + C (methane)", "type": "reverse of the exchange of groups with methane", "reaction_enthalpy_kcal_per_mol": -5.3, "gibbs_energy_of_reaction_kcal_per_mol": -3.2, "log10_k": 2.4}
{"reaction": "C#Cc1cncc(N(C)CCl)c1 + Cl (hydrogen chloride) → C#Cc1cncc(N(C)C)c1 + ClCl (chlorine)", "type": "reverse of the chlorination of a saturated carbon", "reaction_enthalpy_kcal_per_mol": 32.6, "gibbs_energy_of_reaction_kcal_per_mol": 31.8, "log10_k": -23.3}
{"reaction": "C#C (acetylene) + Cc1cncc(N(C)C)c1 → C#Cc1cncc(N(C)C)c1 + C (methane)", "type": "reverse of the exchange of groups with methane", "reaction_enthalpy_kcal_per_mol": -7.8, "gibbs_energy_of_reaction_kcal_per_mol": -7.1, "log10_k": 5.2}
{"reaction": "C#Cc1cncc(N(C)C)c1Cl + Cl (hydrogen chloride) → C#Cc1cncc(N(C)C)c1 + ClCl (chlorine)", "type": "reverse of the chlorination of the aromatic ring", "reaction_enthalpy_kcal_per_mol": 26.2, "gibbs_energy_of_reaction_kcal_per_mol": 25.0, "log10_k": -18.3}
{"reaction": "C#Cc1cncc(N(C)C)c1[N+](=O)[O-] + O (water) → C#Cc1cncc(N(C)C)c1 + O[N+](=O)[O-] (nitric acid)", "type": "reverse of the nitration of the aromatic ring with nitric acid", "reaction_enthalpy_kcal_per_mol": 21.1, "gibbs_energy_of_reaction_kcal_per_mol": 19.5, "log10_k": -14.3}
{"reaction": "C=Cc1cncc(N(C)C)c1 → C#Cc1cncc(N(C)C)c1 + [H][H] (hydrogen)", "type": "reverse of the hydrogenation of the C#C bond to C=C", "reaction_enthalpy_kcal_per_mol": 41.1, "gibbs_energy_of_reaction_kcal_per_mol": 32.3, "log10_k": -23.7}
{"reaction": "C#Cc1cnc(Cl)c(N(C)C)c1 + Cl (hydrogen chloride) → C#Cc1cncc(N(C)C)c1 + ClCl (chlorine)", "type": "reverse of the chlorination of the aromatic ring", "reaction_enthalpy_kcal_per_mol": 28.9, "gibbs_energy_of_reaction_kcal_per_mol": 27.7, "log10_k": -20.3}
{"reaction": "C#Cc1cnc([N+](=O)[O-])c(N(C)C)c1 + O (water) → C#Cc1cncc(N(C)C)c1 + O[N+](=O)[O-] (nitric acid)", "type": "reverse of the nitration of the aromatic ring with nitric acid", "reaction_enthalpy_kcal_per_mol": 24.6, "gibbs_energy_of_reaction_kcal_per_mol": 23.2, "log10_k": -17.0}
{"reaction": "Cc1nc(-c2ccccc2)cs1 + NC=O (formamide) → NC(=O)c1nc(-c2ccccc2)cs1 + C (methane)", "type": "reverse of the exchange of groups with methane", "reaction_enthalpy_kcal_per_mol": -9.1, "gibbs_energy_of_reaction_kcal_per_mol": -6.1, "log10_k": 4.5}
{"reaction": "NC(=O)c1nc(-c2ccc(Cl)cc2)cs1 + Cl (hydrogen chloride) → NC(=O)c1nc(-c2ccccc2)cs1 + ClCl (chlorine)", "type": "reverse of the chlorination of the aromatic ring", "reaction_enthalpy_kcal_per_mol": 29.3, "gibbs_energy_of_reaction_kcal_per_mol": 28.7, "log10_k": -21.0}
{"reaction": "NC(=O)c1nc(-c2cccc(Cl)c2)cs1 + Cl (hydrogen chloride) → NC(=O)c1nc(-c2ccccc2)cs1 + ClCl (chlorine)", "type": "reverse of the chlorination of the aromatic ring", "reaction_enthalpy_kcal_per_mol": 29.3, "gibbs_energy_of_reaction_kcal_per_mol": 28.7, "log10_k": -21.0}
{"reaction": "N (ammonia) + O=C(O)c1nc(-c2ccccc2)cs1 → NC(=O)c1nc(-c2ccccc2)cs1 + O (water)", "type": "reverse of the hydrolysis of the C(=O)-N bond", "reaction_enthalpy_kcal_per_mol": -4.8, "gibbs_energy_of_reaction_kcal_per_mol": -5.3, "log10_k": 3.9}
{"reaction": "NC(=O)c1nc(-c2ccc([N+](=O)[O-])cc2)cs1 + O (water) → NC(=O)c1nc(-c2ccccc2)cs1 + O[N+](=O)[O-] (nitric acid)", "type": "reverse of the nitration of the aromatic ring with nitric acid", "reaction_enthalpy_kcal_per_mol": 30.3, "gibbs_energy_of_reaction_kcal_per_mol": 28.8, "log10_k": -21.1}
{"reaction": "NC(=O)c1nc(-c2cccc([N+](=O)[O-])c2)cs1 + O (water) → NC(=O)c1nc(-c2ccccc2)cs1 + O[N+](=O)[O-] (nitric acid)", "type": "reverse of the nitration of the aromatic ring with nitric acid", "reaction_enthalpy_kcal_per_mol": 30.3, "gibbs_energy_of_reaction_kcal_per_mol": 28.6, "log10_k": -21.0}